Isomers (computed, gas phase, 298.15 K)

**C8H11N3S (±0.01 eV)**

| isomer | relative enthalpy (eV) |
| --- | --- |
| c1nc2c([nH]1)[C@@H]1NCSCC[C@@H]21 | 0.016 |
| c1nc2c([nH]1)[C@@H]1NCSCC[C@H]21 | 0.000 |

**C12H18N2O3S2 (±0.013 eV)**

| isomer | relative enthalpy (eV) |
| --- | --- |
| CCO[C@@H]1[C@@H](N)[C@@H](Sc2cccs2)CC[C@@H]1[N+](=O)[O-] | 0.091 |
| CCO[C@@H]1[C@H](N)[C@@H](Sc2cccs2)CC[C@@H]1[N+](=O)[O-] | 0.048 |
| CCO[C@@H]1[C@H](N)[C@@H](Sc2cccs2)CC[C@H]1[N+](=O)[O-] | 0.035 |
| CCO[C@@H]1[C@@H](N)[C@H](Sc2cccs2)CC[C@H]1[N+](=O)[O-] | 0.000 |

**C16H20N4O3S (±0.015 eV)**

| isomer | relative enthalpy (eV) |
| --- | --- |
| NC(=O)C[C@@](c1c[nH]cn1)([C@H]1CCCc2ccccc21)S(N)(=O)=O | 0.016 |
| NC(=O)C[C@@](c1c[nH]cn1)([C@@H]1CCCc2ccccc21)S(N)(=O)=O | 0.000 |

**C11H11NO4 (±0.011 eV)**

| isomer | relative enthalpy (eV) |
| --- | --- |
| COC(=O)[C@@H]1C[C@@H]1c1ccc([N+](=O)[O-])cc1 | 0.083 |
| COC(=O)[C@@H]1C[C@H]1c1ccc([N+](=O)[O-])cc1 | 0.000 |

**C7H11Cl (±0.008 eV)**

| isomer | relative enthalpy (eV) |
| --- | --- |
| CC/C=C(/Cl)C1CC1 | 0.071 |
| CC/C=C(\Cl)C1CC1 | 0.000 |

**C12H12F2O3 (±0.03 eV)**

| isomer | relative enthalpy (eV) |
| --- | --- |
| COc1ccc(C(=O)/C=C\[C@@H](O)C(F)F)cc1 | 0.755 |
| COc1ccc(COC(=O)/C=C/C(F)F)cc1 | 0.541 |
| COc1ccc(CC(=O)C(=O)CC(F)F)cc1 | 0.417 |
| COc1ccc(CC(=O)/C=C(\O)C(F)F)cc1 | 0.386 |
| COc1ccc(C(=O)CCC(=O)C(F)F)cc1 | 0.312 |
| COc1ccc(/C(O)=C/C(=O)CC(F)F)cc1 | 0.000 |

**C13H13N3 (±0.011 eV)**

| isomer | relative enthalpy (eV) |
| --- | --- |
| Nc1ccc([C@@H]2N[C@H]2c2ccncc2)cc1 | 0.007 |
| Nc1ccc([C@@H]2N[C@@H]2c2ccncc2)cc1 | 0.000 |

**C10H14OSi (±0.02 eV)**

| isomer | relative enthalpy (eV) |
| --- | --- |
| C#CCc1ccc([Si](C)(C)C)o1 | 2.144 |
| C[Si](C)(C)CC#Cc1ccco1 | 2.006 |
| C[Si](C)(C)C=C=Cc1ccco1 | 1.916 |
| C[Si](C)(C)C#CCc1ccco1 | 1.837 |
| CC(=O)[SiH2]CCc1ccccc1 | 1.186 |
| C=C(C)[SiH2]OCc1ccccc1 | 0.635 |
| CC(=O)C[SiH2]Cc1ccccc1 | 0.620 |
| C[Si](C)(C)c1cccc(C=O)c1 | 0.000 |